## Computed reaction enthalpies from bond strengths (isolated molecules, 298.15 K, bond dissociation enthalpies in kJ/mol, from a machine-learned potential, ±2 kJ/mol)

CC(=NO)C(C)(C)C + methane (C) -> methanol (CO) + CC(=N)C(C)(C)C: ΔH -63.0 kJ/mol
  broken: O-N in CC(=NO)C(C)(C)C 257.7, C-H in methane (C) 438.0
  formed: O-C in methanol (CO) 384.1, N-H in CC(=N)C(C)(C)C 374.6

NCc1cnco1 + chloromethane (CCl) -> CCc1cnco1 + NCl: ΔH 73.8 kJ/mol
  broken: C-N in NCc1cnco1 298.5, C-Cl in chloromethane (CCl) 349.7
  formed: C-C in CCc1cnco1 318.0, N-Cl in NCl 256.4

CS(=O)(=O)C1CCNCC1 + hydrogen fluoride (F) -> CS(=O)(=O)C1CCN(F)CC1 + hydrogen ([H][H]): ΔH 236.9 kJ/mol
  broken: N-H in CS(=O)(=O)C1CCNCC1 403.3, F-H in hydrogen fluoride (F) 570.3
  formed: N-F in CS(=O)(=O)C1CCN(F)CC1 301.3, H-H in hydrogen ([H][H]) 435.4